Reaction enthalpies from bond strengths (computed, isolated molecules, 298.15 K, bond dissociation enthalpies in kJ/mol, machine-learned potential, ±2 kJ/mol):

NC(=O)COCc1ccccc1 + C -> CCc1ccccc1 + NC(=O)CO
Broken: C-O in NC(=O)COCc1ccccc1 305.1, C-H in C 438.0
Formed: C-C in CCc1ccccc1 324.2, O-H in NC(=O)CO 442.2
ΔH = 743.1 - 766.4 = -23.3 kJ/mol